Calculated proton affinities (isolated molecules, 298.15 K, ±2 kJ/mol):

**OCCC(O)CO**

ion formed      atom  proton affinity (kJ/mol)
OCCC(O)C[OH2+]  O     880
OCCC([OH2+])CO  O     880
OCC(O)CC[OH2+]  O     870

**OCCCC(O)C(O)C(F)(F)F**

ion formed                 atom  proton affinity (kJ/mol)
OC(CCC[OH2+])C(O)C(F)(F)F  O     880
OCCCC([OH2+])C(O)C(F)(F)F  O     876

**C#CC(=O)C=CC(O)B(O)O**

ion formed                 atom  proton affinity (kJ/mol)
C#CC(=[OH+])C=CC(O)B(O)O   O     858
C#CC(=O)C=CC([OH2+])B(O)O  O     817
C#CC(=O)C=CC(O)B(O)[OH2+]  O     798

**C#CC(=O)C=CC(O)C(F)F**

ion formed                atom  proton affinity (kJ/mol)
C#CC(=[OH+])C=CC(O)C(F)F  O     831

**C#CCC(=O)C=CC(N)O**

ion formed              atom  proton affinity (kJ/mol)
C#CCC(=O)C=CC([NH3+])O  N     901

**C#CCC(O)C=CC(=O)F**

ion formed              atom  proton affinity (kJ/mol)
C#CCC([OH2+])C=CC(=O)F  O     823
C#CCC(O)C=CC(=[OH+])F   O     781

**C#CCC(O)C=CC(=O)c1ccc(C#N)cc1**

ion formed                         atom  proton affinity (kJ/mol)
C#CCC(O)C=CC(=[OH+])c1ccc(C#N)cc1  O     853
C#CCC(O)C=CC(=O)c1ccc(C#[NH+])cc1  N     812

**C=C(C)C(=O)C=CCO**

ion formed            atom  proton affinity (kJ/mol)
C=C(C)C(=[OH+])C=CCO  O     901

**C=C(C)C(O)C=CC(=O)F**

ion formed                atom  proton affinity (kJ/mol)
C=C(C)C(O)C=CC(=[OH+])F   O     787
C=C(C)C([OH2+])C=CC(=O)F  O     764

**C=CC(=O)C=CC(O)S(C)=O**

ion formed                 atom  proton affinity (kJ/mol)
C=CC(=O)C=CC(O)S(C)=[OH+]  O     871
C=CC(=[OH+])C=CC(O)S(C)=O  O     863

**C=CC(O)C=CC(=O)C(F)(F)F**

ion formed                   atom  proton affinity (kJ/mol)
C=CC(O)C=CC(=[OH+])C(F)(F)F  O     799

**C=CC(O)C=CC(=O)S(C)=O**

ion formed                 atom  proton affinity (kJ/mol)
C=CC(O)C=CC(=O)S(C)=[OH+]  O     903